Computed effects of one substituent (isolated molecules, 298.15 K, ±0.03 eV):

**Bond dissociation enthalpy**

substituent	molecule	product	bond dissociation enthalpy (eV)
amino	NCOC(=O)Cc1ccccc1	NCOC(=O)[CH]c1ccccc1 + [H]	3.592
fluoro	O=C(Cc1ccccc1)OCF	O=C([CH]c1ccccc1)OCF + [H]	3.640
cyano	N#CCOC(=O)Cc1ccccc1	N#CCOC(=O)[CH]c1ccccc1 + [H]	3.644
mercapto	O=C(Cc1ccccc1)OCS	O=C([CH]c1ccccc1)OCS + [H]	3.648
hydroxy	O=C(Cc1ccccc1)OCO	O=C([CH]c1ccccc1)OCO + [H]	3.650
cyclopropyl	O=C(Cc1ccccc1)OCC1CC1	O=C([CH]c1ccccc1)OCC1CC1 + [H]	3.657
methyl	CCOC(=O)Cc1ccccc1	CCOC(=O)[CH]c1ccccc1 + [H]	3.658
formyl	O=CCOC(=O)Cc1ccccc1	O=CCOC(=O)[CH]c1ccccc1 + [H]	3.659
vinyl	C=CCOC(=O)Cc1ccccc1	C=CCOC(=O)[CH]c1ccccc1 + [H]	3.687
methoxycarbonyl	COC(=O)COC(=O)Cc1ccccc1	COC(=O)COC(=O)[CH]c1ccccc1 + [H]	3.694
phenyl	O=C(Cc1ccccc1)OCc1ccccc1	O=C([CH]c1ccccc1)OCc1ccccc1 + [H]	3.695
hydroxymethyl	O=C(Cc1ccccc1)OCCO	O=C([CH]c1ccccc1)OCCO + [H]	3.695
tert-butyl	CC(C)(C)COC(=O)Cc1ccccc1	CC(C)(C)COC(=O)[CH]c1ccccc1 + [H]	3.696
aminomethyl	NCCOC(=O)Cc1ccccc1	NCCOC(=O)[CH]c1ccccc1 + [H]	3.706
methoxy	COCOC(=O)Cc1ccccc1	COCOC(=O)[CH]c1ccccc1 + [H]	3.706
acetamido	CC(=O)NCOC(=O)Cc1ccccc1	CC(=O)NCOC(=O)[CH]c1ccccc1 + [H]	3.707
acetoxy	CC(=O)OCOC(=O)Cc1ccccc1	CC(=O)OCOC(=O)[CH]c1ccccc1 + [H]	3.711
dimethylamino	CN(C)COC(=O)Cc1ccccc1	CN(C)COC(=O)[CH]c1ccccc1 + [H]	3.726
bromo	O=C(Cc1ccccc1)OCBr	O=C([CH]c1ccccc1)OCBr + [H]	3.728
carbamoyl	NC(=O)COC(=O)Cc1ccccc1	NC(=O)COC(=O)[CH]c1ccccc1 + [H]	3.736

substituent	molecule	product	bond dissociation enthalpy (eV)
4-methoxyphenyl	COc1ccc(CCC(Br)c2ccco2)cc1	COc1ccc(CC[C](Br)c2ccco2)cc1 + [H]	3.650
methyl	CCCC(Br)c1ccco1	CCC[C](Br)c1ccco1 + [H]	3.655
H	CCC(Br)c1ccco1	CC[C](Br)c1ccco1 + [H]	3.681
dimethylphosphino	CP(C)CCC(Br)c1ccco1	CP(C)CC[C](Br)c1ccco1 + [H]	3.685
2-oxopropyl	CC(=O)CCCC(Br)c1ccco1	CC(=O)CCC[C](Br)c1ccco1 + [H]	3.694
methoxymethyl	COCCCC(Br)c1ccco1	COCCC[C](Br)c1ccco1 + [H]	3.715

**Proton affinity**

substituent	molecule	product	proton affinity (eV)
cyano	N#Cc1cccc(O)n1	N#Cc1cccc(O)[nH+]1	8.889
fluoro	Oc1cccc(F)n1	Oc1cccc(F)[nH+]1	9.010
chloro	Oc1cccc(Cl)n1	Oc1cccc(Cl)[nH+]1	9.190
hydroxy	Oc1cccc(O)n1	Oc1cccc(O)[nH+]1	9.317
carboxy	O=C(O)c1cccc(O)n1	O=C(O)c1cccc(O)[nH+]1	9.359
mercapto	Oc1cccc(S)n1	Oc1cccc(S)[nH+]1	9.369
H	2-hydroxypyridine, Oc1ccccn1	Oc1cccc[nH+]1	9.465
ethynyl	C#Cc1cccc(O)n1	C#Cc1cccc(O)[nH+]1	9.474
acetyl	CC(=O)c1cccc(O)n1	CC(=O)c1cccc(O)[nH+]1	9.489
acetoxy	CC(=O)Oc1cccc(O)n1	CC(=O)Oc1cccc(O)[nH+]1	9.566
vinyl	C=Cc1cccc(O)n1	C=Cc1cccc(O)[nH+]1	9.578
methoxycarbonyl	COC(=O)c1cccc(O)n1	COC(=O)c1cccc(O)[nH+]1	9.596
amino	Nc1cccc(O)n1	Nc1cccc(O)[nH+]1	9.629
ethyl	CCc1cccc(O)n1	CCc1cccc(O)[nH+]1	9.668
cyclopropyl	Oc1cccc(C2CC2)n1	Oc1cccc(C2CC2)[nH+]1	9.673
isopropyl	CC(C)c1cccc(O)n1	CC(C)c1cccc(O)[nH+]1	9.702
phenyl	Oc1cccc(-c2ccccc2)n1	Oc1cccc(-c2ccccc2)[nH+]1	9.721
tert-butyl	CC(C)(C)c1cccc(O)n1	CC(C)(C)c1cccc(O)[nH+]1	9.742
dimethylamino	CN(C)c1cccc(O)n1	CN(C)c1cccc(O)[nH+]1	9.895
aminomethyl	NCc1cccc(O)n1	NCc1cccc(O)[nH+]1	9.935